Electron affinities of radicals, calculated (isolated molecules, 298.15 K, machine-learned potential, ±2 kJ/mol)

radical,anion,electron affinity (kJ/mol)
[CH2]C(=O)OCS(=O)(=O)NCO,[CH2-]C(=O)OCS(=O)(=O)NCO,276.0
CC(=O)O[CH]S(=O)(=O)NCO,CC(=O)O[CH-]S(=O)(=O)NCO,231.4
CC(=O)OCS(=O)(=O)[N]CO,CC(=O)OCS(=O)(=O)[N-]CO,348.9
CC(=O)OCS(=O)(=O)NC[O],CC(=O)OCS(=O)(=O)NC[O-],303.2